**Calculated reaction energies (gas phase, 298.15 K, ±0.03 eV)**

reaction: type | ΔH (eV) | ΔG (eV)
OCc1cocc1-c1ccccc1 = O=Cc1cocc1-c1ccccc1 + hydrogen ([H][H]): loss of hydrogen from the alcohol | 0.713 | 0.334
OCc1cocc1-c1ccccc1 + chlorine (ClCl) = OCc1cocc1-c1cccc(Cl)c1 + hydrogen chloride (Cl): chlorination of the aromatic ring | -1.283 | -1.254
OC1CN(O)CCO1 = ON1C=COCC1 + water (O): loss of water | 0.643 | 0.127
OC1CN(O)CCO1 + chlorine (ClCl) = ON1CCOC(O)(Cl)C1 + hydrogen chloride (Cl): chlorination of a saturated carbon | -1.490 | -1.466
O=C(NCc1ccccc1)c1cccc(CO)c1 + methane (C) = methanol (CO) + Cc1cccc(C(=O)NCc2ccccc2)c1: exchange of groups with methane | 0.198 | 0.085
O=C(NCc1ccccc1)c1cccc(CO)c1 + methane (C) = Cc1cccc(CO)c1 + O=CNCc1ccccc1: exchange of groups with methane | 0.379 | 0.202
O=C1NCC1Cc1ccccc1 + chlorine (ClCl) = O=C1NCC1Cc1ccc(Cl)cc1 + hydrogen chloride (Cl): chlorination of the aromatic ring | -1.279 | -1.255
O=C1NCC1Cc1ccccc1 + chlorine (ClCl) = O=C1NCC1(Cl)Cc1ccccc1 + hydrogen chloride (Cl): chlorination of a saturated carbon | -1.271 | -1.238